Geometry and vibrations, computed (isolated molecules, Å, at the energy minimum)

**CCO[C@]1(/C=C/c2cc(/C=N/O)c3c(c2)CC3)CCSCN1, C17H22N2O2S**

Frequencies (harmonic, cm-1): 5, 32, 44, 48, 70, 71, 98, 108, 134, 135, 155, 167, 179, 201, 238, 254, 258, 288, 295, 296, 318, 340, 356, 373, 395, 415, 446, 472, 492, 518, 536, 551, 571, 610, 627, 679, 699, 704, 711, 760, 771, 784, 809, 828, 832, 852, 876, 888, 894, 910, 922, 963, 965, 968, 981, 998, 1012, 1023, 1042, 1043, 1059, 1096, 1101, 1108, 1117, 1135, 1174, 1190, 1192, 1195, 1196, 1207, 1214, 1237, 1251, 1272, 1287, 1287, 1299, 1304, 1312, 1320, 1331, 1343, 1373, 1386, 1402, 1430, 1448, 1452, 1464, 1467, 1470, 1479, 1483, 1489, 1492, 1508, 1508, 1536, 1632, 1653, 1682, 1700, 2991, 3005, 3028, 3048, 3050, 3064, 3065, 3070, 3110, 3113, 3114, 3122, 3124, 3128, 3128, 3132, 3158, 3164, 3187, 3193, 3521, 3841
Zero-point energy: 960.9 kJ/mol
Entropy at 298.15 K (vibrations below 60 cm^-1 counted as 60): 644.2 J/(mol K)
Rotational constants (GHz): 0.404, 0.106, 0.093

44
C17H22N2O2S
H -2.245 1.006 -1.545
H -2.676 1.155 -3.995
C 1.955 1.172 -0.143
H -1.494 -4.643 -2.808
H -0.295 -2.452 -2.779
C 4.074 2.920 0.028
H 5.303 2.685 1.904
H -4.106 -2.225 -1.267
C -1.499 -1.497 -1.304
C 0.059 -0.413 0.363
S -2.990 -4.310 -1.017
C 4.331 3.049 1.575
H 4.897 2.478 -0.530
N -2.320 -1.839 -0.169
H -2.605 -1.000 0.321
C -3.477 -2.660 -0.484
C -0.905 -2.762 -1.929
N 2.027 0.828 4.970
H 4.168 4.047 1.978
C -2.923 0.302 -2.039
H -2.595 -3.306 -3.162
C 2.946 1.968 0.384
C 2.426 1.387 2.686
C 2.690 1.511 4.117
H -4.071 -2.789 0.418
H 0.072 -0.049 -1.719
H 3.767 3.845 -0.458
C -3.481 0.892 -3.311
C 1.163 0.460 0.784
C -0.386 -0.572 -0.888
H -0.425 -0.975 1.154
H -3.736 0.079 -1.339
C -1.962 -3.751 -2.395
H 3.466 2.195 4.450
H 1.908 0.551 6.806
H -0.259 -3.228 -1.186
C 3.177 2.079 1.751
H 0.790 0.010 2.843
O 2.460 1.121 6.267
H -4.131 0.172 -3.806
H -4.060 1.787 -3.091
O -2.231 -0.886 -2.383
C 1.410 0.572 2.156
H 1.783 1.084 -1.206

**CCO[C@]1(/C=C\c2cc(/C=N\O)c3c(c2)CC3)CCSCN1, C17H22N2O2S**

Frequencies (harmonic, cm-1): 15, 20, 37, 45, 59, 84, 95, 123, 137, 152, 180, 184, 196, 214, 248, 254, 268, 280, 302, 319, 337, 379, 387, 422, 445, 460, 464, 473, 490, 503, 544, 554, 609, 625, 668, 684, 692, 717, 722, 759, 773, 789, 807, 816, 823, 845, 868, 904, 906, 912, 914, 934, 945, 956, 974, 976, 1005, 1029, 1045, 1046, 1065, 1096, 1110, 1119, 1132, 1138, 1145, 1169, 1192, 1193, 1196, 1209, 1211, 1234, 1241, 1246, 1284, 1292, 1298, 1302, 1313, 1337, 1352, 1365, 1373, 1392, 1400, 1428, 1433, 1451, 1466, 1471, 1472, 1481, 1481, 1492, 1493, 1507, 1508, 1541, 1622, 1650, 1682, 1695, 3022, 3044, 3050, 3055, 3067, 3068, 3078, 3084, 3113, 3117, 3118, 3124, 3127, 3130, 3131, 3142, 3166, 3166, 3176, 3191, 3496, 3838
Zero-point energy: 964.1 kJ/mol
Entropy at 298.15 K (vibrations below 60 cm^-1 counted as 60): 630.8 J/(mol K)
Rotational constants (GHz): 0.407, 0.153, 0.131

44
C17H22N2O2S
H -2.435 1.125 -3.757
H 4.290 -0.289 3.113
O 4.640 1.556 -1.541
C -1.063 -1.939 -0.372
S -2.878 -3.849 0.476
C -1.071 0.540 1.612
C 4.535 0.827 1.170
H -3.869 -1.895 1.450
H -1.335 1.016 2.552
C 0.836 0.779 -0.012
H -1.238 -2.582 1.689
H 4.240 1.475 3.308
H -1.128 2.010 -2.963
O -1.827 -0.037 -1.487
C 1.278 0.584 2.366
H 5.343 1.773 -2.158
H -2.329 1.842 -0.783
H -2.737 2.729 -3.075
C 3.080 0.824 0.736
C -3.885 -2.331 0.453
C 2.489 1.025 -1.774
H -3.073 0.107 1.395
C 2.616 0.670 2.040
C -2.109 -0.823 -0.341
H 0.925 0.478 3.383
C 2.199 0.889 -0.343
H 0.108 0.806 -0.812
H -3.510 -1.749 -1.443
C 4.007 0.649 2.638
H -4.903 -2.646 0.237
H -3.643 0.953 -1.567
C -1.291 -3.009 0.686
C -2.195 1.795 -2.933
H 5.064 1.757 0.984
H 1.654 0.858 -2.445
H -1.102 -2.387 -1.366
C -2.093 -0.022 0.950
H 5.128 -0.002 0.792
H -0.527 -3.781 0.611
N -3.474 -1.340 -0.515
H -0.073 -1.507 -0.236
N 3.563 1.322 -2.402
C 0.366 0.622 1.297
C -2.575 1.172 -1.612

**CCO[C@]1(/C=N/O)[C@H](NC(C)=O)C[C@H](O)[C@H]1NC(=O)c1nnns1, C12H18N6O5S**

Frequencies (harmonic, cm-1): 21, 30, 36, 42, 47, 58, 68, 78, 87, 94, 109, 113, 141, 158, 164, 192, 200, 216, 223, 248, 272, 285, 305, 325, 356, 377, 393, 424, 430, 462, 466, 495, 513, 525, 536, 557, 604, 615, 628, 638, 646, 653, 664, 688, 757, 766, 774, 801, 822, 846, 891, 927, 948, 956, 967, 978, 990, 1016, 1018, 1031, 1049, 1054, 1060, 1074, 1099, 1117, 1140, 1142, 1164, 1196, 1206, 1239, 1249, 1253, 1255, 1286, 1293, 1306, 1310, 1333, 1339, 1344, 1358, 1387, 1402, 1410, 1411, 1424, 1442, 1448, 1464, 1480, 1483, 1495, 1496, 1502, 1521, 1563, 1570, 1699, 1710, 1741, 3044, 3044, 3058, 3066, 3069, 3078, 3104, 3110, 3114, 3122, 3135, 3136, 3139, 3153, 3567, 3606, 3721, 3828
Zero-point energy: 857.0 kJ/mol
Entropy at 298.15 K (vibrations below 60 cm^-1 counted as 60): 699.9 J/(mol K)
Rotational constants (GHz): 0.357, 0.132, 0.115

42
C12H18N6O5S
H 4.556 0.739 -0.986
H 1.212 1.726 1.741
H -3.871 -0.026 2.232
O 2.039 -2.223 0.713
N 2.422 0.782 0.378
C 4.187 1.762 -0.964
H 1.765 -2.841 0.021
N -1.081 -1.612 -0.454
S -2.302 -4.982 -2.149
H 2.839 -0.106 0.148
O 2.525 3.033 0.194
H -1.943 4.088 -1.096
H -1.995 -1.280 -0.179
C 1.241 0.780 1.204
H 0.293 3.128 -1.527
C -1.232 0.895 1.250
O -0.109 1.271 -0.851
C 1.232 -0.453 2.103
H 0.477 -0.337 2.880
H -2.092 2.599 -2.037
H 2.193 -0.634 2.578
C -0.356 2.683 -0.777
N -3.416 -3.010 -1.096
N -2.217 0.103 1.387
C -0.947 -2.826 -0.989
C 0.847 -1.601 1.169
H 4.970 2.427 -0.611
H 3.920 2.064 -1.975
H -0.026 3.078 0.184
H -2.477 2.598 -0.315
H 0.199 -2.332 1.657
O 0.123 -3.400 -1.178
C 2.976 1.933 -0.083
C 0.107 -0.921 -0.009
H 0.803 -0.916 -0.850
C -2.227 -3.491 -1.360
N -4.387 -3.846 -1.535
C -0.057 0.558 0.360
N -3.972 -4.915 -2.108
C -1.806 3.007 -1.069
O -3.183 0.645 2.232
H -1.229 1.853 1.766